## Computed enthalpies of homolysis (isolated molecules, 298.15 K, machine-learned potential, ±0.4 kcal/mol)

### CN(C)[N+](=O)[O-]

| bond | radicals formed | enthalpy of homolysis (kcal/mol) |
| --- | --- | --- |
| N-N | C[N]C + O=[N+][O-] | 47.4 |
| C-N | [CH3] (methyl radical) + C[N][N+](=O)[O-] | 84.2 |
| C-H | [CH2]N(C)[N+](=O)[O-] + [H] (hydrogen atom) | 93.1 |

### C#Cn1nnnc1Cl

| bond | radicals formed | enthalpy of homolysis (kcal/mol) |
| --- | --- | --- |
| C-Cl | C#Cn1[c]nnn1 + [Cl] (chlorine atom) | 100.7 |
| C-N | [C]#C + ClC1=NN=N[N]1 | 115.9 |
| C-H | [C]#Cn1nnnc1Cl + [H] (hydrogen atom) | 132.0 |

### COC(C)(O)F

| bond | radicals formed | enthalpy of homolysis (kcal/mol) |
| --- | --- | --- |
| C-O | [CH3] (methyl radical) + CC([O])(O)F | 89.3 |
| C-C | CO[C](O)F + [CH3] (methyl radical) | 95.0 |
| C-O | C[O] (methoxy radical) + C[C](O)F | 96.4 |
| C-H | [CH2]OC(C)(O)F + [H] (hydrogen atom) | 98.6 |
| C-H | [CH2]C(O)(F)OC + [H] (hydrogen atom) | 104.9 |
| C-O | CO[C](C)F + [OH] (hydroxyl radical) | 105.9 |
| O-H | COC(C)([O])F + [H] (hydrogen atom) | 112.1 |
| C-F | CO[C](C)O + [F] (fluorine atom) | 123.1 |